## Computed enthalpies of homolysis (isolated molecules, 298.15 K, some bonds left out, ±0.02 eV)

### CP(C)c1cncs1

bond	radicals formed	enthalpy of homolysis (eV)
C-H	CP(C)c1[c]ncs1 + hydrogen atom ([H])	4.971
C-H	CP(C)c1cn[c]s1 + hydrogen atom ([H])	4.799
C-H	[CH2]P(C)c1cncs1 + hydrogen atom ([H])	4.238
C-P	C[P]C + [c]1cncs1	4.087
C-P	methyl radical ([CH3]) + C[P]c1cncs1	3.043

### C1NC2CCC3CCSCCC32CO1

bond	radicals formed	enthalpy of homolysis (eV)
C-H	[CH]1CC2NCOCC23CCSCCC13 + hydrogen atom ([H])	4.269
C-H	[CH]1CSCCC23COCNC2CCC13 + hydrogen atom ([H])	4.186
C-H	[CH]1CC2CCSCCC23COCNC13 + hydrogen atom ([H])	4.151
N-H	C1[N]C2CCC3CCSCCC32CO1 + hydrogen atom ([H])	4.147
C-H	[CH]1CSCCC2CCC3NCOCC123 + hydrogen atom ([H])	4.076
C-H	C1NC2CC[C]3CCSCCC32CO1 + hydrogen atom ([H])	4.054
C-H	C1N[C]2CCC3CCSCCC23CO1 + hydrogen atom ([H])	4.048
C-H	[CH]1OCNC2CCC3CCSCCC132 + hydrogen atom ([H])	4.023
C-H	[CH]1NC2CCC3CCSCCC32CO1 + hydrogen atom ([H])	4.007
C-H	[CH]1CC2CCC3NCOCC23CCS1 + hydrogen atom ([H])	4.004
C-H	[CH]1CC23COCNC2CCC3CCS1 + hydrogen atom ([H])	3.946

### O=C(CBr)OC[N+](=O)[O-]

bond	radicals formed	enthalpy of homolysis (eV)
C-H	O=C(CBr)O[CH][N+](=O)[O-] + hydrogen atom ([H])	4.357
C-O	O=[C]CBr + [O]C[N+](=O)[O-]	4.167
C-H	O=C([CH]Br)OC[N+](=O)[O-] + hydrogen atom ([H])	4.027
C-C	O=[C]OC[N+](=O)[O-] + [CH2]Br	3.995
C-O	[O]C(=O)CBr + [CH2][N+](=O)[O-]	3.790
C-Br	[CH2]C(=O)OC[N+](=O)[O-] + bromine atom ([Br])	2.694
C-N	[CH2]OC(=O)CBr + O=[N+][O-]	2.532

### C=CCC=[O+][O-]

bond	radicals formed	enthalpy of homolysis (eV)
C-H	[CH]=CCC=[O+][O-] + hydrogen atom ([H])	4.838
C-H	C=[C]CC=[O+][O-] + hydrogen atom ([H])	4.707
C-C	vinyl radical ([CH]=C) + [CH2]C=[O+][O-]	2.872
C-H	C=C[CH]C=[O+][O-] + hydrogen atom ([H])	2.673

### CBOC(F)(F)F

bond	radicals formed	enthalpy of homolysis (eV)
B-O	[BH]C + [O]C(F)(F)F	6.547
C-F	CBO[C](F)F + fluorine atom ([F])	5.557
C-B	methyl radical ([CH3]) + [BH]OC(F)(F)F	4.734
B-H	C[B]OC(F)(F)F + hydrogen atom ([H])	4.621
C-O	CB[O] + F[C](F)F	4.224
C-H	[CH2]BOC(F)(F)F + hydrogen atom ([H])	4.208

### O=C1CCCC1C1CO1

bond	radicals formed	enthalpy of homolysis (eV)
C-H	O=C1CCCC1C1[CH]O1 + hydrogen atom ([H])	4.515
C-H	O=C1CCCC1[C]1CO1 + hydrogen atom ([H])	4.414
C-H	O=C1CC[CH]C1C1CO1 + hydrogen atom ([H])	4.289
C-H	O=C1C[CH]CC1C1CO1 + hydrogen atom ([H])	4.288
C-H	O=C1[CH]CCC1C1CO1 + hydrogen atom ([H])	3.959
C-C	O=C1[CH]CCC1 + [CH]1CO1	3.803
C-H	O=C1CCC[C]1C1CO1 + hydrogen atom ([H])	3.771